Calculated positions (Å) and forces (eV/Å, ±0.009), one bond to hydrogen stretched or pressed. Atoms in the order of the SMILES, hydrogens last

molecule	bond	relaxed length (Å)	length (Å)	force on H, away from its neighbour (eV/Å)	energy above the relaxed shape (eV)
C[Si](C)(C)C[C@H](CO)CC=O	C4–H20	1.091	1.310	-3.924	0.524

# C[Si](C)(C)C[C@H](CO)CC=O

C1: at (0.314, 2.320, -2.362); force (-0.026, 0.001, -0.003)
Si2: at (0.790, 0.939, -1.195); force (0.155, 0.061, -0.137)
C3: at (1.704, -0.364, -2.176); force (-0.010, -0.017, 0.007)
C4: at (1.884, 1.615, 0.162); force (2.751, 1.401, -1.363)
C5: at (-0.806, 0.270, -0.443); force (-0.009, 0.020, 0.042)
C6: at (-0.719, -0.506, 0.877); force (0.015, -0.011, -0.005)
C7: at (0.155, -1.745, 0.709); force (-0.036, -0.009, -0.009)
O8: at (0.080, -2.652, 1.791); force (0.008, -0.008, -0.010)
C9: at (-2.108, -0.882, 1.385); force (-0.028, -0.012, -0.022)
C10: at (-2.224, -1.078, 2.869); force (0.020, 0.002, 0.043)
O11: at (-1.310, -0.991, 3.658); force (-0.024, 0.003, -0.021)
H12: at (1.194, 2.750, -2.841); force (0.006, -0.007, 0.011)
H13: at (-0.346, 1.955, -3.151); force (-0.007, 0.002, 0.003)
H14: at (-0.207, 3.123, -1.838); force (0.006, -0.006, -0.002)
H15: at (2.558, 0.082, -2.689); force (0.004, 0.007, 0.008)
H16: at (2.079, -1.175, -1.552); force (-0.003, 0.008, -0.011)
H17: at (1.056, -0.801, -2.938); force (-0.001, -0.002, 0.006)
H18: at (2.201, 0.836, 0.855); force (0.186, 0.059, -0.040)
H19: at (1.365, 2.383, 0.739); force (0.160, 0.105, -0.051)
H20: at (2.963, 2.160, -0.342); force (-3.226, -1.628, 1.531)
H21: at (-1.318, -0.344, -1.193); force (0.015, 0.004, 0.000)
H22: at (-1.451, 1.142, -0.288); force (0.000, 0.000, -0.005)
H23: at (-0.255, 0.136, 1.632); force (-0.005, 0.001, 0.004)
H24: at (-0.174, -2.302, -0.172); force (0.011, 0.010, 0.014)
H25: at (1.191, -1.438, 0.537); force (0.012, -0.003, -0.004)
H26: at (0.120, -2.144, 2.607); force (0.002, 0.007, 0.016)
H27: at (-2.473, -1.798, 0.907); force (0.007, 0.019, 0.008)
H28: at (-2.838, -0.107, 1.128); force (0.011, -0.005, 0.002)
H29: at (-3.243, -1.294, 3.236); force (0.008, -0.005, -0.010)